Computed positions (Å), relaxed molecules. Atoms in the order of the SMILES, hydrogens last

29
C11H13NO4
C 1.098 -2.771 -0.069
C 0.029 -2.146 0.789
O 0.207 -1.849 1.951
N -1.193 -1.990 0.174
C -2.239 -1.289 0.825
O -2.106 0.144 0.679
C -2.270 0.588 -0.565
O -2.619 -0.093 -1.500
C -1.973 2.073 -0.678
O -0.957 2.502 0.194
C 0.269 1.911 0.039
C 0.642 1.174 -1.081
C 1.921 0.620 -1.134
C 2.815 0.788 -0.088
C 2.424 1.527 1.028
C 1.160 2.087 1.095
H 0.917 -2.628 -1.132
H 2.054 -2.333 0.202
H 1.133 -3.839 0.141
H -1.253 -2.084 -0.824
H -2.172 -1.455 1.893
H -3.200 -1.591 0.421
H -1.749 2.291 -1.723
H -2.866 2.625 -0.392
H -0.032 1.027 -1.912
H 2.211 0.055 -2.011
H 3.801 0.350 -0.135
H 3.107 1.657 1.856
H 0.837 2.651 1.958

Bonds of each atom but hydrogen, with their lengths:
C1: C2 1.507, H17 1.088, H18 1.086, H19 1.089
C2: C1 1.507, O3 1.212, N4 1.377
O3: C2 1.212
N4: C2 1.377, C5 1.418, H20 1.004
C5: N4 1.418, O6 1.447, H21 1.083, H22 1.085
O6: C5 1.447, C7 1.331
C7: O6 1.331, O8 1.208, C9 1.519
O8: C7 1.208
C9: C7 1.519, O10 1.406, H23 1.091, H24 1.088
O10: C9 1.406, C11 1.370
C11: O10 1.370, C12 1.392, C16 1.393
C12: C11 1.392, C13 1.395, H25 1.080
C13: C12 1.395, C14 1.386, H26 1.083
C14: C13 1.386, C15 1.394, H27 1.080
C15: C14 1.394, C16 1.384, H28 1.081
C16: C11 1.393, C15 1.384, H29 1.080

Double bonds: C2=O3, C7=O8
Aromatic bonds: C11:C12, C11:C16, C12:C13, C13:C14, C14:C15, C15:C16

SMILES: CC(=O)NCOC(=O)COc1ccccc1


24
C10H12O2
C -4.019 -0.261 2.330
C -3.846 0.227 1.241
C -3.630 0.815 -0.078
C -2.296 0.493 -0.697
C -1.345 -0.252 -0.138
C -0.036 -0.548 -0.763
C 0.566 0.327 -1.801
C 1.156 0.329 -0.410
C 2.448 -0.361 -0.225
O 2.820 -1.314 -0.866
O 3.169 0.193 0.764
C 4.425 -0.447 1.005
H -4.181 -0.687 3.288
H -3.740 1.899 -0.004
H -4.425 0.478 -0.748
H -2.139 0.915 -1.683
H -1.522 -0.684 0.841
H 0.225 -1.596 -0.836
H 0.039 1.222 -2.093
H 1.162 -0.148 -2.565
H 0.973 1.185 0.221
H 4.274 -1.497 1.242
H 4.863 0.078 1.846
H 5.064 -0.370 0.129

Bonds of each atom but hydrogen, with their lengths:
C1: C2 1.206, H13 1.061
C2: C1 1.206, C3 1.460
C3: C2 1.460, C4 1.505, H14 1.092, H15 1.093
C4: C3 1.505, C5 1.331, H16 1.084
C5: C4 1.331, C6 1.480, H17 1.085
C6: C5 1.480, C7 1.485, C8 1.521, H18 1.082
C7: C6 1.485, C8 1.511, H19 1.079, H20 1.079
C8: C6 1.521, C7 1.511, C9 1.476, H21 1.079
C9: C8 1.476, O10 1.207, O11 1.343
O10: C9 1.207
O11: C9 1.343, C12 1.430
C12: O11 1.430, H22 1.087, H23 1.084, H24 1.087

Double bonds: C4=C5, C9=O10
Triple bond: C1#C2

SMILES: C#CC/C=C/[C@H]1C[C@@H]1C(=O)OC


25
C10H11FO2S
C 0.507 4.356 -0.458
O -0.532 3.430 -0.712
C -0.195 2.114 -0.711
C -1.233 1.222 -0.987
C -0.990 -0.140 -1.009
C 0.289 -0.645 -0.762
C 0.555 -2.131 -0.744
C 0.374 -2.669 0.650
S 1.580 -3.011 1.679
O -0.947 -2.776 0.913
C -1.348 -3.200 2.186
F -1.290 -4.560 2.252
C 1.312 0.253 -0.487
C 1.085 1.628 -0.461
H 0.051 5.338 -0.510
H 0.936 4.206 0.535
H 1.295 4.280 -1.208
H -2.219 1.619 -1.182
H -1.801 -0.822 -1.222
H 1.572 -2.341 -1.061
H -0.142 -2.646 -1.404
H -0.694 -2.788 2.950
H -2.384 -2.893 2.287
H 2.308 -0.120 -0.284
H 1.906 2.295 -0.248

Bonds of each atom but hydrogen, with their lengths:
C1: O2 1.415, H15 1.084, H16 1.092, H17 1.091
O2: C1 1.415, C3 1.358
C3: O2 1.358, C4 1.396, C14 1.392
C4: C3 1.396, C5 1.384, H18 1.081
C5: C4 1.384, C6 1.397, H19 1.081
C6: C5 1.397, C7 1.510, C13 1.389
C7: C6 1.510, C8 1.505, H20 1.086, H21 1.089
C8: C7 1.505, S9 1.622, O10 1.351
S9: C8 1.622
O10: C8 1.351, C11 1.400
C11: O10 1.400, F12 1.363, H22 1.087, H23 1.085
F12: C11 1.363
C13: C6 1.389, C14 1.394, H24 1.083
C14: C3 1.392, C13 1.394, H25 1.079

Double bond: C8=S9
Aromatic bonds: C3:C4, C3:C14, C4:C5, C5:C6, C6:C13, C13:C14

SMILES: COc1ccc(CC(=S)OCF)cc1


25
C8H16O
C 1.277 -0.078 2.922
O 2.184 -0.733 2.064
C 1.532 -1.336 0.960
C 0.924 -0.337 0.012
C 1.885 0.682 -0.521
C -0.378 -0.418 -0.289
C -1.173 0.435 -1.231
C -1.711 -0.413 -2.381
C -2.324 1.108 -0.482
H 0.781 0.761 2.426
H 0.509 -0.769 3.282
H 1.851 0.292 3.767
H 2.312 -1.905 0.450
H 0.764 -2.035 1.311
H 1.421 1.383 -1.207
H 2.709 0.186 -1.038
H 2.328 1.243 0.303
H -0.951 -1.210 0.192
H -0.534 1.214 -1.648
H -2.309 0.192 -3.063
H -2.346 -1.214 -1.998
H -0.899 -0.869 -2.946
H -2.916 1.724 -1.158
H -1.954 1.738 0.325
H -2.984 0.355 -0.048

Bonds of each atom but hydrogen, with their lengths:
C1: O2 1.410, H10 1.094, H11 1.094, H12 1.086
O2: C1 1.410, C3 1.417
C3: O2 1.417, C4 1.505, H13 1.092, H14 1.096
C4: C3 1.505, C5 1.499, C6 1.339
C5: C4 1.499, H15 1.085, H16 1.092, H17 1.091
C6: C4 1.339, C7 1.499, H18 1.089
C7: C6 1.499, C8 1.527, C9 1.529, H19 1.090
C8: C7 1.527, H20 1.090, H21 1.092, H22 1.089
C9: C7 1.529, H23 1.089, H24 1.089, H25 1.091

Double bond: C4=C6

SMILES: COC/C(C)=C/C(C)C


24
C5H16OSi2
C 1.957 1.855 -2.258
O 1.362 0.889 -1.409
Si 1.917 0.664 0.121
C 0.967 -0.728 0.871
Si -0.893 -0.693 0.604
C -1.542 1.037 0.890
C -1.700 -1.862 1.820
C -1.277 -1.236 -1.139
H 3.008 1.623 -2.440
H 1.426 1.846 -3.206
H 1.886 2.856 -1.827
H 1.725 1.910 0.902
H 3.374 0.401 0.066
H 1.165 -0.710 1.949
H 1.355 -1.679 0.496
H -1.291 1.402 1.887
H -2.628 1.060 0.789
H -1.126 1.735 0.161
H -2.783 -1.881 1.681
H -1.502 -1.560 2.849
H -1.331 -2.880 1.693
H -2.351 -1.204 -1.330
H -0.777 -0.587 -1.856
H -0.939 -2.259 -1.313

Bonds of each atom but hydrogen, with their lengths:
C1: O2 1.417, H9 1.092, H10 1.087, H11 1.092
O2: C1 1.417, Si3 1.643
Si3: O2 1.643, C4 1.845, H12 1.483, H13 1.482
C4: Si3 1.845, Si5 1.879, H14 1.096, H15 1.093
Si5: C4 1.879, C6 1.870, C7 1.870, C8 1.866
C6: Si5 1.870, H16 1.091, H17 1.091, H18 1.092
C7: Si5 1.870, H19 1.092, H20 1.091, H21 1.090
C8: Si5 1.866, H22 1.091, H23 1.089, H24 1.091

SMILES: CO[SiH2]C[Si](C)(C)C


25
C7H14O4
C 0.682 0.453 3.325
O -0.007 0.933 2.192
C 0.866 1.124 1.086
C 0.050 1.562 -0.114
C -0.697 0.447 -0.847
C -1.512 -0.472 0.077
O -2.389 0.257 0.903
C 0.254 -0.393 -1.667
O 1.459 -0.324 -1.642
O -0.412 -1.264 -2.444
C 0.422 -2.110 -3.242
H 1.456 1.159 3.639
H 1.151 -0.513 3.119
H -0.044 0.337 4.126
H 1.412 0.199 0.878
H 1.600 1.896 1.342
H 0.720 2.049 -0.822
H -0.670 2.309 0.222
H -1.402 0.901 -1.547
H -0.831 -1.085 0.677
H -2.118 -1.141 -0.529
H -1.835 0.642 1.592
H -0.257 -2.738 -3.806
H 1.038 -1.512 -3.908
H 1.066 -2.712 -2.608

Bonds of each atom but hydrogen, with their lengths:
C1: O2 1.410, H12 1.094, H13 1.093, H14 1.087
O2: C1 1.410, C3 1.422
C3: O2 1.422, C4 1.516, H15 1.094, H16 1.096
C4: C3 1.516, C5 1.529, H17 1.090, H18 1.091
C5: C4 1.529, C6 1.537, C8 1.511, H19 1.092
C6: C5 1.537, O7 1.408, H20 1.095, H21 1.087
O7: C6 1.408, H22 0.964
C8: C5 1.511, O9 1.207, O10 1.344
O9: C8 1.207
O10: C8 1.344, C11 1.431
C11: O10 1.431, H23 1.083, H24 1.087, H25 1.086

Double bond: C8=O9

SMILES: COCC[C@H](CO)C(=O)OC


28
C14H13Cl
C -4.345 0.883 -1.037
C -3.298 0.715 -0.466
C -2.023 0.500 0.215
C -1.209 -0.620 -0.362
C -1.524 -1.427 -1.376
C -0.487 -2.495 -1.588
C 0.710 -1.970 -0.779
C 0.106 -1.021 0.279
C 1.001 0.136 0.646
C 1.332 1.103 -0.306
C 2.151 2.176 0.015
C 2.647 2.285 1.309
Cl 3.665 3.624 1.720
C 2.335 1.341 2.275
C 1.510 0.273 1.934
H -5.270 1.038 -1.533
H -2.211 0.295 1.273
H -1.441 1.424 0.193
H -2.445 -1.360 -1.940
H -0.241 -2.652 -2.639
H -0.848 -3.451 -1.199
H 1.312 -2.759 -0.331
H 1.359 -1.387 -1.432
H -0.113 -1.575 1.200
H 0.938 1.018 -1.311
H 2.403 2.924 -0.722
H 2.729 1.444 3.275
H 1.261 -0.464 2.686

Bonds of each atom but hydrogen, with their lengths:
C1: C2 1.204, H16 1.061
C2: C1 1.204, C3 1.461
C3: C2 1.461, C4 1.500, H17 1.094, H18 1.092
C4: C3 1.500, C5 1.334, C8 1.517
C5: C4 1.334, C6 1.504, H19 1.082
C6: C5 1.504, C7 1.537, H20 1.091, H21 1.093
C7: C6 1.537, C8 1.544, H22 1.089, H23 1.090
C8: C4 1.517, C7 1.544, C9 1.508, H24 1.097
C9: C8 1.508, C10 1.397, C15 1.392
C10: C9 1.397, C11 1.387, H25 1.083
C11: C10 1.387, C12 1.390, H26 1.080
C12: C11 1.390, Cl13 1.732, C14 1.386
Cl13: C12 1.732
C14: C12 1.386, C15 1.392, H27 1.080
C15: C9 1.392, C14 1.392, H28 1.082

Double bond: C4=C5
Triple bond: C1#C2
Aromatic bonds: C9:C10, C9:C15, C10:C11, C11:C12, C12:C14, C14:C15

SMILES: C#CCC1=CCC[C@H]1c1ccc(Cl)cc1


17
C5H10SSi
C 0.392 3.039 -0.250
C 0.100 2.089 -1.138
C -1.138 1.261 -1.079
S -0.785 -0.508 -0.865
C -0.041 -0.485 0.715
C 0.448 -1.575 1.325
Si 0.454 -3.284 0.599
H -0.282 3.268 0.565
H 1.302 3.615 -0.321
H 0.788 1.866 -1.944
H -1.799 1.592 -0.279
H -1.691 1.306 -2.017
H 0.002 0.497 1.177
H 0.875 -1.418 2.309
H -0.911 -3.696 0.216
H 1.303 -3.336 -0.610
H 0.985 -4.229 1.599

Bonds of each atom but hydrogen, with their lengths:
C1: C2 1.333, H8 1.082, H9 1.079
C2: C1 1.333, C3 1.491, H10 1.083
C3: C2 1.491, S4 1.817, H11 1.089, H12 1.090
S4: C3 1.817, C5 1.747
C5: S4 1.747, C6 1.341, H13 1.086
C6: C5 1.341, Si7 1.857, H14 1.084
Si7: C6 1.857, H15 1.476, H16 1.478, H17 1.475

Double bonds: C1=C2, C5=C6

SMILES: C=CCS/C=C\[SiH3]